Computed isomers of C9H16O2 (isolated molecules, 298.15 K, ±0.2 kcal/mol):

isomer                      relative enthalpy (kcal/mol)
CC(=O)O[C@@H]1CCCC[C@@H]1C  0.6
CC(=O)O[C@@H]1CCCC[C@H]1C   0.0